Enthalpies of homolysis, computed (isolated molecules, 298.15 K, ±0.5 kcal/mol):

COCC#CCC=O:

bond: radicals formed | enthalpy of homolysis (kcal/mol)
C-O: [CH3] + [O]CC#CCC=O | 84.8
C-O: C[O] + [CH2]C#CCC=O | 72.3
C-C: [CH2]OC + [C]#CCC=O | 119.7
C-C: [C]#CCOC + [CH2]C=O | 116.2
C-C: [CH2]C#CCOC + [CH]=O | 71.0
C-H: [CH2]OCC#CCC=O + [H] | 97.1
C-H: CO[CH]C#CCC=O + [H] | 85.5
C-H: COCC#C[CH]C=O + [H] | 82.2
C-H: COCC#CC[C]=O + [H] | 89.7

COCC#CCCN:

C-O: [CH3] + NCCC#CC[O] | 84.6
C-O: C[O] + [CH2]C#CCCN | 72.2
C-C: [CH2]OC + [C]#CCCN | 118.9
C-C: [C]#CCOC + [CH2]CN | 125.7
C-C: [CH2]C#CCOC + [CH2]N | 72.2
C-N: [CH2]CC#CCOC + [NH2] | 87.4
C-H: [CH2]OCC#CCCN + [H] | 97.4
C-H: CO[CH]C#CCCN + [H] | 84.1
C-H: COCC#C[CH]CN + [H] | 89.9
C-H: COCC#CC[CH]N + [H] | 92.4
N-H: COCC#CCC[NH] + [H] | 100.3

COCC#CCNC(C)=O:

C-O: [CH3] + CC(=O)NCC#CC[O] | 84.9
C-O: C[O] + [CH2]C#CCNC(C)=O | 72.3
C-C: [CH2]OC + [C]#CCNC(C)=O | 119.8
C-C: [C]#CCOC + [CH2]NC(C)=O | 116.1
C-N: [CH2]C#CCOC + CC([NH])=O | 82.4
C-N: COCC#CC[NH] + C[C]=O | 96.4
C-C: COCC#CCN[C]=O + [CH3] | 88.6
C-H: [CH2]OCC#CCNC(C)=O + [H] | 97.2
C-H: CO[CH]C#CCNC(C)=O + [H] | 83.8
C-H: COCC#C[CH]NC(C)=O + [H] | 81.7
N-H: COCC#CC[N]C(C)=O + [H] | 108.3
C-H: [CH2]C(=O)NCC#CCOC + [H] | 98.4

CS(=O)(=O)CC#CCBr:

C-S: [CH3] + O=[S](=O)CC#CCBr | 73.5
C-S: C[S](=O)=O + [CH2]C#CCBr | 58.6
C-C: [CH2]S(C)(=O)=O + [C]#CCBr | 127.0
C-C: [C]#CCS(C)(=O)=O + [CH2]Br | 123.4
C-Br: [CH2]C#CCS(C)(=O)=O + [Br] | 57.0
C-H: [CH2]S(=O)(=O)CC#CCBr + [H] | 104.7
C-H: CS(=O)(=O)[CH]C#CCBr + [H] | 91.0
C-H: CS(=O)(=O)CC#C[CH]Br + [H] | 88.4

CS(=O)(=O)CC#CCC(F)(F)F:

C-S: [CH3] + O=[S](=O)CC#CCC(F)(F)F | 73.5
C-S: C[S](=O)=O + [CH2]C#CCC(F)(F)F | 59.4
C-C: [CH2]S(C)(=O)=O + [C]#CCC(F)(F)F | 127.0
C-C: [C]#CCS(C)(=O)=O + [CH2]C(F)(F)F | 127.0
C-C: [CH2]C#CCS(C)(=O)=O + F[C](F)F | 87.8
C-F: CS(=O)(=O)CC#CC[C](F)F + [F] | 127.6
C-H: [CH2]S(=O)(=O)CC#CCC(F)(F)F + [H] | 104.8
C-H: CS(=O)(=O)[CH]C#CCC(F)(F)F + [H] | 91.9
C-H: CS(=O)(=O)CC#C[CH]C(F)(F)F + [H] | 92.1

CS(=O)(=O)CC#CCC(N)=O:

C-S: [CH3] + NC(=O)CC#CC[S](=O)=O | 73.5
C-S: C[S](=O)=O + [CH2]C#CCC(N)=O | 61.7
C-C: [CH2]S(C)(=O)=O + [C]#CCC(N)=O | 128.9
C-C: [C]#CCS(C)(=O)=O + [CH2]C(N)=O | 125.9
C-C: [CH2]C#CCS(C)(=O)=O + N[C]=O | 79.2
C-N: CS(=O)(=O)CC#CC[C]=O + [NH2] | 103.1
C-H: [CH2]S(=O)(=O)CC#CCC(N)=O + [H] | 105.0
C-H: CS(=O)(=O)[CH]C#CCC(N)=O + [H] | 90.1
C-H: CS(=O)(=O)CC#C[CH]C(N)=O + [H] | 87.0
N-H: CS(=O)(=O)CC#CCC([NH])=O + [H] | 116.1

CS(=O)(=O)CC#CCC=O:

C-S: [CH3] + O=CCC#CC[S](=O)=O | 74.2
C-S: C[S](=O)=O + [CH2]C#CCC=O | 60.2
C-C: [CH2]S(C)(=O)=O + [C]#CCC=O | 127.4
C-C: [C]#CCS(C)(=O)=O + [CH2]C=O | 118.8
C-C: [CH2]C#CCS(C)(=O)=O + [CH]=O | 72.0
C-H: [CH2]S(=O)(=O)CC#CCC=O + [H] | 104.5
C-H: CS(=O)(=O)[CH]C#CCC=O + [H] | 91.3
C-H: CS(=O)(=O)CC#C[CH]C=O + [H] | 83.9
C-H: CS(=O)(=O)CC#CC[C]=O + [H] | 90.3

CS(=O)(=O)CC#CCCN:

C-S: [CH3] + NCCC#CC[S](=O)=O | 73.6
C-S: C[S](=O)=O + [CH2]C#CCCN | 61.2
C-C: [CH2]S(C)(=O)=O + [C]#CCCN | 127.7
C-C: [C]#CCS(C)(=O)=O + [CH2]CN | 129.4
C-C: [CH2]C#CCS(C)(=O)=O + [CH2]N | 74.2
C-N: [CH2]CC#CCS(C)(=O)=O + [NH2] | 89.2
C-H: [CH2]S(=O)(=O)CC#CCCN + [H] | 104.9
C-H: CS(=O)(=O)[CH]C#CCCN + [H] | 90.4
C-H: CS(=O)(=O)CC#C[CH]CN + [H] | 89.7
C-H: CS(=O)(=O)CC#CC[CH]N + [H] | 92.3
N-H: CS(=O)(=O)CC#CCC[NH] + [H] | 102.3